## Reaction enthalpies from bond strengths (calculated, gas phase, 298.15 K, bond dissociation enthalpies in kJ/mol, ±2 kJ/mol)

CC(C)(C)c1cncc(CO)c1 + chloromethane, CCl -> methane, C + CC(C)(C)c1cncc(C(O)Cl)c1; broken H-C in CC(C)(C)c1cncc(CO)c1 349, C-Cl in chloromethane, CCl 350; formed H-C in methane, C 438, C-Cl in CC(C)(C)c1cncc(C(O)Cl)c1 297; ΔH 699 - 735 = -36 kJ/mol

CC(C)(C)c1cncc([N+](=O)[O-])c1 + hydrogen bromide, Br -> CC(C)(C)c1cncc(Br)c1 + O=[NH+][O-]; broken C-N in CC(C)(C)c1cncc([N+](=O)[O-])c1 303, Br-H in hydrogen bromide, Br 365; formed C-Br in CC(C)(C)c1cncc(Br)c1 343, N-H in O=[NH+][O-] 294; ΔH 668 - 637 = 31 kJ/mol

CC(C)c1cncc(Br)c1 + chloromethane, CCl -> ethane, CC + CC(Cl)c1cncc(Br)c1; broken C-C in CC(C)c1cncc(Br)c1 321, C-Cl in chloromethane, CCl 350; formed C-C in ethane, CC 377, C-Cl in CC(Cl)c1cncc(Br)c1 299; ΔH 671 - 676 = -5 kJ/mol

CC(C)c1cncc(C#N)c1 + chloromethane, CCl -> methane, C + CC(C)c1cncc(C#N)c1Cl; broken H-C in CC(C)c1cncc(C#N)c1 474, C-Cl in chloromethane, CCl 350; formed H-C in methane, C 438, C-Cl in CC(C)c1cncc(C#N)c1Cl 398; ΔH 824 - 836 = -12 kJ/mol

CC(C)c1cncc(C(C)(C)C)c1 + bromine, BrBr -> bromomethane, CBr + CC(Br)c1cncc(C(C)(C)C)c1; broken C-C in CC(C)c1cncc(C(C)(C)C)c1 321, Br-Br in bromine, BrBr 192; formed C-Br in bromomethane, CBr 294, C-Br in CC(Br)c1cncc(C(C)(C)C)c1 245; ΔH 513 - 539 = -26 kJ/mol

CC(C)c1cncc(C(F)(F)F)c1 + methane, C -> ethane, CC + CCc1cncc(C(F)(F)F)c1; broken C-C in CC(C)c1cncc(C(F)(F)F)c1 322, C-H in methane, C 438; formed C-C in ethane, CC 377, C-H in CCc1cncc(C(F)(F)F)c1 367; ΔH 760 - 744 = 16 kJ/mol